Geometry and vibrations, computed (isolated molecules, Å, at the energy minimum)

CC(C)(C)/C=C/C=C\C=C\[Si](C)(C)C, C13H24Si

Vibrational wavenumbers, cm⁻¹: 18, 25, 37, 65, 104, 115, 149, 152, 162, 173, 174, 176, 194, 203, 216, 236, 273, 275, 282, 306, 312, 343, 355, 372, 407, 432, 512, 529, 607, 645, 676, 701, 702, 740, 750, 779, 781, 799, 850, 864, 864, 874, 890, 946, 949, 962, 964, 968, 1007, 1023, 1024, 1050, 1059, 1151, 1205, 1243, 1244, 1277, 1286, 1286, 1294, 1304, 1313, 1330, 1357, 1397, 1401, 1425, 1438, 1458, 1460, 1462, 1470, 1470, 1478, 1486, 1491, 1494, 1510, 1510, 1525, 1601, 1655, 1691, 3024, 3026, 3026, 3026, 3026, 3031, 3090, 3100, 3102, 3106, 3107, 3108, 3108, 3110, 3110, 3110, 3111, 3113, 3113, 3114, 3143, 3150, 3165, 3187
Zero-point energy: 208.9 kcal/mol
Entropy at 298.15 K (vibrations below 60 cm^-1 counted as 60): 593.4 J/(mol K)
Rotational constants (GHz): 1.195, 0.181, 0.171

38
CC(C)(C)/C=C/C=C\C=C\[Si](C)(C)C
C -1.43 1.72 -0.39
C 0.16 -1.33 5.12
H -0.63 -0.92 5.74
C 1.73 0.32 -3.07
H -2.53 1.62 1.39
C 0.19 1.22 -4.81
C 1.82 2.73 -3.68
H 0.60 -2.17 5.65
H -2.20 0.05 3.16
C -1.05 0.06 1.44
H 1.39 -3.31 2.84
H -2.61 -2.90 4.34
H 0.22 0.43 -1.00
C -0.38 1.28 -1.29
H 1.59 -1.69 2.18
H 1.25 3.61 -3.98
H -0.23 -0.40 0.88
H 2.35 2.97 -2.76
C -1.72 1.18 0.82
Si -0.53 -1.88 3.46
H -2.02 2.56 -0.72
H 1.10 -0.57 -2.93
H -0.42 2.07 -5.13
H 0.92 1.01 -5.59
C -1.77 -3.25 3.73
H 2.55 2.52 -4.46
H -2.17 -3.61 2.79
H 2.26 0.51 -2.13
C 0.86 -2.48 2.37
C -1.37 -0.44 2.65
H -0.46 0.35 -4.71
H 0.49 -2.83 1.40
H 0.92 -0.57 4.99
C 0.90 1.52 -3.49
H 2.46 0.09 -3.84
H -1.31 -4.10 4.25
C -0.15 1.89 -2.47
H -0.77 2.74 -2.74

CC(C)(C)/C=C/C=C/C=C/c1ccc(C#N)cc1, C17H19N

Vibrational wavenumbers, cm⁻¹: 17, 26, 32, 44, 92, 97, 132, 151, 154, 183, 221, 236, 237, 286, 289, 308, 323, 338, 352, 358, 381, 406, 461, 470, 481, 488, 544, 552, 555, 598, 658, 732, 743, 781, 812, 844, 846, 861, 877, 901, 943, 947, 947, 961, 962, 973, 987, 990, 1026, 1036, 1050, 1051, 1130, 1162, 1166, 1196, 1205, 1227, 1242, 1243, 1252, 1290, 1314, 1319, 1326, 1329, 1335, 1345, 1380, 1397, 1402, 1428, 1443, 1486, 1491, 1494, 1510, 1510, 1526, 1545, 1599, 1640, 1650, 1673, 1692, 2277, 3024, 3026, 3032, 3101, 3104, 3107, 3109, 3111, 3112, 3114, 3138, 3144, 3145, 3157, 3164, 3184, 3196, 3209, 3211
Zero-point energy: 194.9 kcal/mol
Entropy at 298.15 K (vibrations below 60 cm^-1 counted as 60): 576.8 J/(mol K)
Rotational constants (GHz): 2.067, 0.087, 0.085

37
CC(C)(C)/C=C/C=C/C=C/c1ccc(C#N)cc1
C 0.90 6.45 -0.18
H -2.43 -3.84 -1.76
H -0.18 2.82 -1.47
H -0.06 -6.54 -0.75
H 1.02 -5.19 -1.12
H 0.71 7.35 -0.76
H -1.88 -5.48 -2.10
N 2.32 8.84 1.96
H -1.00 -2.01 -1.45
C 1.98 7.81 1.55
H -0.02 5.15 -1.61
H -2.30 -6.16 0.28
C -0.56 -2.08 -0.46
C -0.15 0.35 -0.48
C -1.56 -4.50 -1.76
C 0.26 -5.55 -0.42
C 0.27 2.77 -0.48
C -0.48 -3.28 0.15
H -2.86 -4.53 0.65
H -0.58 0.42 -1.47
C 0.73 4.04 0.07
C -0.94 -4.60 -0.37
C 1.39 4.15 1.30
C 1.80 5.38 1.78
C -0.08 -0.86 0.13
C 0.34 1.57 0.12
H 1.59 3.26 1.88
H -1.57 -5.25 1.60
C 0.49 5.21 -0.66
C 1.55 6.54 1.04
H -0.84 -4.11 -2.49
H 0.76 1.48 1.12
H -0.03 -3.31 1.14
H 0.72 -5.65 0.56
H 0.36 -0.92 1.12
C -1.98 -5.17 0.60
H 2.31 5.45 2.73

CC(C)(C)/C=C/C=C/C=C/c1ccc(F)cc1, C16H19F

Vibrational wavenumbers, cm⁻¹: 18, 28, 35, 48, 104, 109, 134, 181, 184, 222, 236, 251, 284, 303, 319, 322, 349, 354, 377, 402, 418, 423, 479, 480, 487, 526, 568, 600, 647, 721, 777, 797, 812, 825, 844, 869, 873, 898, 942, 946, 947, 957, 961, 962, 974, 988, 1025, 1032, 1049, 1050, 1113, 1160, 1165, 1178, 1204, 1235, 1243, 1250, 1270, 1290, 1313, 1320, 1325, 1325, 1333, 1341, 1378, 1396, 1401, 1427, 1446, 1486, 1491, 1494, 1510, 1510, 1526, 1550, 1629, 1644, 1654, 1676, 1694, 3024, 3025, 3031, 3100, 3102, 3107, 3108, 3111, 3111, 3113, 3138, 3140, 3142, 3154, 3162, 3181, 3196, 3215, 3216
Zero-point energy: 190.8 kcal/mol
Entropy at 298.15 K (vibrations below 60 cm^-1 counted as 60): 556.9 J/(mol K)
Rotational constants (GHz): 2.176, 0.097, 0.095

36
CC(C)(C)/C=C/C=C/C=C/c1ccc(F)cc1
C -5.11 0.47 -1.44
H -2.60 -0.53 -1.99
C 5.07 0.96 1.93
F 8.28 1.17 0.29
H -4.56 -2.09 -2.28
C 6.17 0.65 -0.60
H 2.51 0.51 2.16
C -4.70 -0.55 0.80
H 0.18 0.14 1.59
H -4.20 -1.33 1.37
C -1.92 -0.27 -0.03
H -0.26 -0.18 -1.42
C 6.96 0.99 0.48
C 4.81 0.47 -0.41
H -6.19 0.35 -1.31
C 0.45 0.09 0.54
H -4.89 0.42 -2.51
C -0.53 -0.12 -0.37
H 7.09 1.42 2.57
C -2.89 -0.47 -0.94
H 2.09 0.19 -0.85
C 6.44 1.15 1.75
H 4.65 1.09 2.92
H -4.42 0.42 1.22
H 4.19 0.20 -1.25
H -4.82 1.45 -1.08
C -4.80 -2.00 -1.22
C 1.84 0.24 0.20
H -2.18 -0.20 1.02
H -5.88 -2.12 -1.11
H -5.78 -0.68 0.94
C 2.80 0.45 1.12
C 4.23 0.63 0.86
C -4.36 -0.64 -0.68
H 6.62 0.53 -1.58
H -4.30 -2.81 -0.69

CC(C)(C)/C=C/C=C\C=C/c1ccc(F)cc1, C16H19F

Vibrational wavenumbers, cm⁻¹: 18, 30, 33, 66, 76, 127, 139, 180, 192, 225, 236, 283, 290, 306, 330, 334, 341, 368, 397, 413, 424, 447, 462, 505, 527, 568, 592, 642, 700, 724, 762, 777, 794, 812, 833, 849, 867, 874, 946, 949, 962, 963, 964, 970, 984, 992, 1012, 1022, 1034, 1050, 1054, 1113, 1145, 1177, 1207, 1222, 1243, 1249, 1266, 1278, 1307, 1316, 1320, 1331, 1342, 1397, 1398, 1404, 1426, 1436, 1478, 1486, 1491, 1494, 1510, 1510, 1525, 1549, 1612, 1635, 1656, 1670, 1689, 3024, 3026, 3031, 3100, 3103, 3107, 3108, 3110, 3110, 3113, 3149, 3152, 3172, 3180, 3183, 3189, 3199, 3216, 3217
Zero-point energy: 191.3 kcal/mol
Entropy at 298.15 K (vibrations below 60 cm^-1 counted as 60): 552.5 J/(mol K)
Rotational constants (GHz): 1.649, 0.121, 0.117

36
CC(C)(C)/C=C/C=C\C=C/c1ccc(F)cc1
H -2.02 0.09 -4.27
C -1.09 -0.08 -4.82
C 0.12 0.39 -4.01
C 0.30 -0.96 -0.38
H -1.15 0.48 -5.76
H -1.51 -1.07 2.88
C 0.32 0.73 1.46
H 1.33 0.72 -5.77
H 2.27 0.50 -4.29
H -0.92 2.07 -3.11
H 0.50 1.53 0.75
C 0.19 1.08 2.75
H 1.18 1.30 5.22
C 0.25 -0.34 6.24
C -1.26 -1.69 4.91
C -0.10 0.20 3.89
H 0.72 -0.15 7.19
C -0.62 -1.41 6.10
H -1.02 -1.14 -5.06
C 1.39 0.16 -4.84
H 0.35 -2.01 -0.63
H 0.32 2.12 3.00
C 0.20 -0.04 -1.49
H 0.84 2.24 -3.13
H -1.95 -2.51 4.85
C 0.32 -0.63 0.93
H 0.11 1.02 -1.28
F -0.87 -2.18 7.17
C -0.99 -0.88 3.81
H 1.52 -0.89 -5.08
C 0.50 0.46 5.13
H 0.37 -1.43 1.66
C -0.02 1.87 -3.69
C 0.21 -0.46 -2.77
H -0.09 2.44 -4.61
H 0.30 -1.53 -2.95

CC(C)(C)/C=C/C=C/C=C/c1ccc(N)cc1, C16H21N

Vibrational wavenumbers, cm⁻¹: 19, 28, 34, 48, 105, 107, 135, 178, 184, 219, 235, 247, 284, 285, 301, 316, 320, 345, 353, 375, 396, 402, 418, 479, 483, 486, 522, 571, 600, 625, 654, 730, 778, 807, 813, 825, 840, 868, 869, 896, 940, 945, 947, 954, 961, 961, 969, 987, 1025, 1031, 1049, 1050, 1090, 1146, 1160, 1165, 1197, 1206, 1241, 1243, 1252, 1290, 1310, 1314, 1324, 1328, 1331, 1339, 1360, 1380, 1396, 1401, 1426, 1471, 1486, 1491, 1494, 1509, 1510, 1525, 1556, 1622, 1643, 1654, 1668, 1678, 1693, 3024, 3026, 3031, 3100, 3102, 3107, 3107, 3111, 3111, 3113, 3135, 3136, 3140, 3154, 3162, 3167, 3171, 3184, 3195, 3566, 3669
Zero-point energy: 206.4 kcal/mol
Entropy at 298.15 K (vibrations below 60 cm^-1 counted as 60): 565.8 J/(mol K)
Rotational constants (GHz): 2.178, 0.099, 0.097

38
CC(C)(C)/C=C/C=C/C=C/c1ccc(N)cc1
H 0.28 5.61 1.92
H 1.52 -0.39 -0.35
H -3.97 -4.95 0.34
H 2.99 3.96 -1.00
N -3.06 -7.39 -0.19
H 0.81 -5.07 -0.86
H 0.92 5.23 -1.76
C -0.41 -1.34 -0.06
C 1.32 5.38 1.67
C -0.24 -5.03 -0.60
C 0.08 1.07 0.12
H -0.48 3.63 0.55
H -0.20 5.89 -0.56
H 1.72 4.73 2.45
H -2.68 -2.88 0.32
H 3.32 3.76 0.72
C -0.97 -6.21 -0.59
C -0.82 -3.80 -0.28
C -0.00 -2.60 -0.30
C 2.88 4.42 -0.02
H 3.45 5.35 -0.02
C 0.85 5.67 -0.76
C -2.92 -4.98 0.07
H 1.40 6.61 -0.76
H -2.70 -8.13 -0.77
H -4.05 -7.27 -0.32
C 1.42 4.71 0.30
H 2.01 2.01 -0.16
C 0.97 2.21 0.08
C -2.18 -3.81 0.06
H -0.96 1.27 0.36
H 1.88 6.32 1.68
C 0.57 3.47 0.31
H -0.49 -7.15 -0.84
H 1.04 -2.75 -0.55
H -1.45 -1.13 0.18
C -2.33 -6.20 -0.26
C 0.48 -0.20 -0.11

CC(C)(C)/C=C/C=C/C=C\c1ccc(N)cc1, C16H21N

Vibrational wavenumbers, cm⁻¹: 22, 24, 41, 64, 85, 121, 140, 191, 214, 229, 238, 250, 280, 284, 299, 312, 320, 351, 361, 390, 393, 418, 459, 466, 485, 502, 546, 565, 625, 645, 686, 726, 762, 780, 800, 832, 839, 844, 865, 897, 945, 947, 957, 960, 961, 962, 980, 988, 1028, 1032, 1049, 1050, 1089, 1101, 1145, 1166, 1198, 1206, 1224, 1243, 1248, 1274, 1308, 1312, 1323, 1332, 1334, 1342, 1356, 1396, 1401, 1426, 1444, 1467, 1486, 1491, 1494, 1509, 1510, 1526, 1555, 1617, 1633, 1656, 1670, 1674, 1692, 3023, 3025, 3031, 3099, 3102, 3106, 3107, 3110, 3111, 3113, 3138, 3141, 3159, 3161, 3166, 3168, 3171, 3184, 3197, 3567, 3670
Zero-point energy: 206.7 kcal/mol
Entropy at 298.15 K (vibrations below 60 cm^-1 counted as 60): 563.0 J/(mol K)
Rotational constants (GHz): 0.936, 0.141, 0.128

38
CC(C)(C)/C=C/C=C/C=C\c1ccc(N)cc1
C -0.46 -0.24 -3.69
C -0.93 -0.64 5.19
C -0.75 0.13 1.71
H 3.40 -1.04 -6.32
H 0.50 1.17 -2.39
H -2.62 -0.13 -3.85
C -1.13 0.41 2.97
H -1.24 2.08 5.07
H -2.15 0.73 3.13
C -0.23 1.73 4.85
H -0.37 -0.67 6.12
C -0.28 0.34 4.21
C -1.63 0.23 0.57
H -0.22 -0.34 -0.88
H 1.72 -0.16 4.84
C 1.01 -1.24 -5.35
N 3.38 -0.74 -5.36
H -1.96 -0.33 5.42
H -3.19 0.17 -1.59
C 2.10 -0.54 -4.84
H 0.24 2.45 4.18
C 1.14 -0.13 3.91
C -1.81 -0.11 -3.13
H -0.97 -1.65 4.77
H 1.65 0.55 3.22
C -1.24 -0.03 -0.70
C -2.14 0.03 -1.83
H 0.33 1.70 5.78
H 4.01 0.03 -5.21
H 0.27 -0.20 1.51
H 2.73 0.89 -3.37
C 0.64 0.47 -3.20
H -2.65 0.54 0.76
C -0.25 -1.08 -4.79
H -1.09 -1.63 -5.21
C 1.90 0.32 -3.76
H 1.15 -1.13 3.48
H 1.15 -1.91 -6.19